Relaxed molecules, calculated positions (Å). Atoms in the order of the SMILES, hydrogens last

21
C8H11FO
F 0.788 2.620 -3.427
C 1.220 1.566 -2.624
C 0.071 0.678 -2.300
C -0.335 0.325 -1.075
C 0.249 0.760 0.205
C -0.644 0.846 1.424
C 0.391 -0.228 1.347
C -0.019 -1.652 1.185
C -0.947 -2.276 2.128
O -1.377 -1.900 0.817
H 1.679 1.999 -1.739
H 1.982 1.032 -3.193
H -0.463 0.288 -3.157
H -1.179 -0.350 -0.995
H 1.033 1.500 0.153
H -0.487 1.666 2.106
H -1.669 0.537 1.284
H 1.277 -0.103 1.958
H 0.689 -2.294 0.672
H -1.355 -1.669 2.927
H -0.907 -3.343 2.304

Bonds of each atom but hydrogen, with their lengths:
F1: C2 1.394
C2: F1 1.394, C3 1.488, H11 1.087, H12 1.091
C3: C2 1.488, C4 1.338, H13 1.082
C4: C3 1.338, C5 1.473, H14 1.084
C5: C4 1.473, C6 1.514, C7 1.517, H15 1.079
C6: C5 1.514, C7 1.494, H16 1.078, H17 1.080
C7: C5 1.517, C6 1.494, C8 1.491, H18 1.083
C8: C7 1.491, C9 1.463, O10 1.429, H19 1.085
C9: C8 1.463, O10 1.430, H20 1.083, H21 1.082
O10: C8 1.429, C9 1.430

Double bond: C3=C4

C3=C4 Z: C2 and C5 on the same side

SMILES: FC/C=C\[C@H]1C[C@H]1[C@H]1CO1

16
C5H9ClO
C 1.567 0.994 1.125
C 0.996 -0.382 0.989
C 0.181 -0.812 0.024
O -0.340 -2.085 0.000
C -0.315 -0.048 -1.158
C -1.804 0.243 -1.087
Cl -2.178 1.391 0.232
H 2.657 0.970 1.117
H 1.235 1.659 0.333
H 1.260 1.441 2.072
H 1.262 -1.092 1.767
H -0.083 -2.539 0.806
H -0.146 -0.660 -2.048
H 0.236 0.880 -1.280
H -2.373 -0.659 -0.889
H -2.155 0.704 -2.004

Bonds of each atom but hydrogen, with their lengths:
C1: C2 1.496, H8 1.090, H9 1.086, H10 1.091
C2: C1 1.496, C3 1.334, H11 1.086
C3: C2 1.334, O4 1.376, C5 1.492
O4: C3 1.376, H12 0.960
C5: C3 1.492, C6 1.519, H13 1.093, H14 1.086
C6: C5 1.519, Cl7 1.788, H15 1.085, H16 1.085
Cl7: C6 1.788

Double bond: C2=C3

C2=C3 E: C1 and O4 on opposite sides

SMILES: C/C=C(/O)CCCl